Calculated enthalpies of homolysis (gas phase, 298.15 K, ±0.02 eV)

C=CC(OC)OC(C)=O:

bond: radicals formed; enthalpy of homolysis (eV)
C-C: vinyl radical, [CH]=C + CO[CH]OC(C)=O; 4.345
C-O: C=C[CH]OC(C)=O + methoxy radical, C[O]; 3.237
C-O: C=CC([O])OC(C)=O + methyl radical, [CH3]; 3.653
C-O: C=C[CH]OC + CC([O])=O; 3.257
C-O: C=CC([O])OC + acetyl radical, C[C]=O; 4.242
C-C: C=CC(OC)O[C]=O + methyl radical, [CH3]; 4.040
C-H: [CH]=CC(OC)OC(C)=O + hydrogen atom, [H]; 4.844
C-H: C=[C]C(OC)OC(C)=O + hydrogen atom, [H]; 4.828
C-H: C=C[C](OC)OC(C)=O + hydrogen atom, [H]; 3.765
C-H: [CH2]OC(C=C)OC(C)=O + hydrogen atom, [H]; 4.237
C-H: [CH2]C(=O)OC(C=C)OC + hydrogen atom, [H]; 4.273

C=CCOC(=O)CBr:

C-C: vinyl radical, [CH]=C + [CH2]OC(=O)CBr; 4.328
C-O: allyl radical, [CH2]C=C + [O]C(=O)CBr; 3.234
C-O: C=CC[O] + O=[C]CBr; 4.245
C-C: C=CCO[C]=O + [CH2]Br; 3.863
C-Br: [CH2]C(=O)OCC=C + bromine atom, [Br]; 2.731
C-H: [CH]=CCOC(=O)CBr + hydrogen atom, [H]; 4.833
C-H: C=[C]COC(=O)CBr + hydrogen atom, [H]; 4.764
C-H: C=C[CH]OC(=O)CBr + hydrogen atom, [H]; 3.629
C-H: C=CCOC(=O)[CH]Br + hydrogen atom, [H]; 4.040

C=CCOC(=O)CC#N:

C-C: vinyl radical, [CH]=C + [CH2]OC(=O)CC#N; 4.349
C-O: allyl radical, [CH2]C=C + N#CCC([O])=O; 3.308
C-O: C=CC[O] + N#CC[C]=O; 4.379
C-C: C=CCO[C]=O + [CH2]C#N; 3.585
C-C: [CH2]C(=O)OCC=C + [C]#N; 4.898
C-H: [CH]=CCOC(=O)CC#N + hydrogen atom, [H]; 4.832
C-H: C=[C]COC(=O)CC#N + hydrogen atom, [H]; 4.773
C-H: C=C[CH]OC(=O)CC#N + hydrogen atom, [H]; 3.633
C-H: C=CCOC(=O)[CH]C#N + hydrogen atom, [H]; 3.937

C=CCOC(=O)CCC:

C-C: vinyl radical, [CH]=C + [CH2]OC(=O)CCC; 4.304
C-O: allyl radical, [CH2]C=C + CCCC([O])=O; 3.195
C-O: C=CC[O] + CCC[C]=O; 4.338
C-C: C=CCO[C]=O + [CH2]CC; 4.061
C-C: [CH2]C(=O)OCC=C + ethyl radical, [CH2]C; 3.712
C-C: [CH2]CC(=O)OCC=C + methyl radical, [CH3]; 3.889
C-H: [CH]=CCOC(=O)CCC + hydrogen atom, [H]; 4.824
C-H: C=[C]COC(=O)CCC + hydrogen atom, [H]; 4.750
C-H: C=C[CH]OC(=O)CCC + hydrogen atom, [H]; 3.603
C-H: C=CCOC(=O)[CH]CC + hydrogen atom, [H]; 4.085
C-H: C=CCOC(=O)C[CH]C + hydrogen atom, [H]; 4.317
C-H: [CH2]CCC(=O)OCC=C + hydrogen atom, [H]; 4.407